Reaction enthalpies from bond strengths (calculated, gas phase, 298.15 K, bond dissociation enthalpies in kJ/mol, ±2 kJ/mol)

CC1CN=NN1 + Cl (hydrogen chloride) → CCl (chloromethane) + C1CNN=N1; broken C-C in CC1CN=NN1 343.9, Cl-H in Cl (hydrogen chloride) 431.1; formed C-Cl in CCl (chloromethane) 349.7, C-H in C1CNN=N1 379.5; ΔH 775.0 - 729.2 = 45.8 kJ/mol

COC(=O)N1CCN=N1 + Br (hydrogen bromide) → BrN1CCN=N1 + COC=O (methyl formate); broken N-C in COC(=O)N1CCN=N1 366.9, Br-H in Br (hydrogen bromide) 364.7; formed N-Br in BrN1CCN=N1 168.2, C-H in COC=O (methyl formate) 415.9; ΔH 731.6 - 584.1 = 147.5 kJ/mol